## Bonds broken and formed, computed (isolated molecules, 298.15 K, bond dissociation enthalpies in kJ/mol, ±2 kJ/mol)

CC(=O)CC(=O)C=CCS + O → CC(=O)CO + O=CC=CCS: ΔH 65.2 kJ/mol
  broken: C-C in CC(=O)CC(=O)C=CCS 325.5, O-H in O 496.4
  formed: C-O in CC(=O)CO 378.1, C-H in O=CC=CCS 378.6